Conformers of O=C1C[C@H](F)CCN1F (calculated, isolated molecules, atoms numbered as in the SMILES, hydrogens last, ±0.4 kJ/mol)

{"conformer": "1", "shape": "differs in other angles", "delta_e_kj_per_mol": 0.0}
{"conformer": "2", "shape": "differs in other angles", "delta_e_kj_per_mol": 3.7}
{"conformer": "3", "shape": "differs in other angles", "delta_e_kj_per_mol": 14.3}